**Geometry of OB(O)Oc1nnn(/C=N/[C@H]2C[C@H]3C[C@H](F)[C@@H]3[C@@H](F)C2)n1, C10H14BF2N5O3, calculated (isolated molecules, Å, at the energy minimum)**

35
C10H14BF2N5O3
H 2.419 2.800 -7.868
H 1.747 -1.337 4.391
H 0.975 -1.934 1.062
O 2.450 2.769 -6.911
H -1.295 -1.171 0.667
C -0.423 -0.114 3.697
C 0.756 -1.778 4.291
H -2.462 -0.220 3.041
H 0.779 -2.829 4.564
H -2.026 1.143 1.003
F -2.038 1.656 3.601
O 1.581 1.794 -5.018
N -0.682 -0.451 -3.830
F -1.445 -1.649 5.253
H -0.447 1.594 1.629
C -0.302 -0.903 5.007
C -0.533 -0.368 -1.473
H -0.795 -2.037 2.846
H -1.311 -1.126 -1.554
B 1.568 1.872 -6.416
C -1.616 0.469 3.012
H 0.188 0.539 -6.720
C -1.175 0.782 1.581
C 0.792 1.001 -4.319
N 0.817 0.982 -2.998
O 0.765 1.136 -7.214
N -0.025 0.112 -0.432
C 0.063 -1.370 2.968
N -0.116 0.066 -2.752
H 0.383 0.625 3.695
C 0.631 -1.054 1.608
H -0.045 -0.381 5.924
H 1.462 -0.350 1.676
N -0.112 0.136 -4.847
C -0.528 -0.400 0.835

Rotational constants (GHz): 1.031, 0.085, 0.084